# Reaction enthalpies from bond strengths (calculated, gas phase, 298.15 K, bond dissociation enthalpies in kcal/mol, from a machine-learned potential, ±0.5 kcal/mol)

C=CCC1C=CCOO1 + ammonia, N → C=CN + CC1C=CCOO1; broken C-C in C=CCC1C=CCOO1 102.1, N-H in ammonia, N 107.2; formed C-N in C=CN 102.1, C-H in CC1C=CCOO1 103.5; ΔH 209.3 - 205.6 = 3.7 kcal/mol